Tautomers, calculated (isolated molecules, 298.15 K, machine-learned potential, ±1.7 kJ/mol):

tautomer A          tautomer B          ΔH (A to B) (kJ/mol)  ΔG (A to B) (kJ/mol)
NCCOC(=O)C(N)Cl     NCCOC(O)=C(N)Cl     110.8                 114.6
NCCOC(=O)C(N)Cl     N=C(Cl)C(O)OCCN     81.7                  85.1
NCCOC(=O)C(N)F      N=C(F)C(O)OCCN      68.1                  74.5
NCCOC(=O)C(N)F      NCCOC(O)=C(N)F      124.8                 127.4
NCCOC(=O)C(N)N      N=C(N)C(O)OCCN      34.2                  37.6
NCCOC(=O)C(N)N      NCCOC(O)=C(N)N      87.9                  89.5
NCCOC(=O)C(N)O      NCCOC(O)C(N)=O      -11.9                 -7.9
NCCOC(=O)C(N)O      N=C(O)C(O)OCCN      53.7                  58.4
NCCOC(=O)C(N)O      NCCOC(O)=C(N)O      94.3                  98.9
NCOC(=O)C(N)Br      NCOC(O)=C(N)Br      107.3                 109.2
NCOC(=O)C(N)Br      N=C(Br)C(O)OCN      92.2                  94.6
NCOC(=O)C(N)C(N)=O  N=C(C(=O)OCN)C(N)O  91.9                  92.2
NCOC(=O)C(N)C(N)=O  N=C(O)C(N)C(=O)OCN  54.9                  55.8
NCOC(=O)C(N)C(N)=O  NCOC(=O)C(N)=C(N)O  39.4                  41.6
NCOC(=O)C(N)C(N)=O  NCOC(O)=C(N)C(N)=O  28.0                  31.5